## Computed geometry (isolated molecules, Å, at the energy minimum)

### N#CCNc1cccc(N)c1, C8H9N3

20
C8H9N3
H 3.181 -0.425 -1.408
C -2.093 -1.335 1.661
C -2.318 -1.371 0.198
H -0.114 2.884 1.205
H -1.190 0.924 0.432
H 1.306 -2.028 -1.444
C 0.819 1.524 0.024
H 1.453 3.276 0.819
H -2.799 -0.439 -0.095
N 0.613 2.815 0.512
C 1.172 -1.038 -1.031
H 2.880 1.848 -0.487
N -1.904 -1.319 2.801
N -1.130 -1.580 -0.587
C -0.243 0.615 0.012
C 2.056 1.148 -0.495
C -0.072 -0.661 -0.515
C 2.218 -0.131 -1.013
H -3.021 -2.173 -0.015
H -0.812 -2.535 -0.576

Rotational constants (GHz): 1.782, 0.786, 0.619

### C=Cc1ccc([C@H]2CO2)s1, C8H8OS

18
C8H8OS
C -2.786 2.416 0.647
H -1.706 -1.528 1.422
H -2.123 3.008 0.029
H -3.670 2.900 1.032
C -2.527 1.134 0.929
H -3.214 0.578 1.556
O 2.547 -1.851 -1.393
C 1.998 -0.538 -1.321
H 2.065 0.026 -2.245
C 0.126 -1.387 0.186
C -1.377 0.375 0.472
H 3.214 -1.016 0.443
S -0.174 1.040 -0.575
C 3.249 -0.869 -0.629
C 0.727 -0.427 -0.578
H 0.532 -2.381 0.291
H 4.195 -0.554 -1.049
C -1.076 -0.926 0.785

Rotational constants (GHz): 3.691, 0.640, 0.567

### C#Cc1cnc2c(n1)CC[C@H](C(N)=O)[C@]2(C=O)P(C)C, C14H16N3O2P

36
C14H16N3O2P
H 1.288 -1.090 2.933
H -2.166 -0.634 -2.687
P -0.749 -0.052 2.097
C -1.275 -0.679 -2.063
C -2.406 0.923 -0.572
O -3.506 1.014 -1.084
C -0.173 -2.116 0.430
O -1.010 -2.981 0.333
N 2.006 1.054 -2.014
C 2.927 0.714 0.159
H -2.616 -0.703 3.444
C -1.680 -0.420 -0.602
H -1.015 1.902 0.601
H 6.174 2.759 -2.276
H 0.875 -2.358 0.677
C 5.269 2.306 -1.957
H -0.713 1.320 -2.651
C -0.246 0.338 -2.534
C -0.453 -0.632 0.298
C 0.788 0.037 -0.236
H -2.456 -1.825 2.078
H -0.871 -1.690 -2.135
H -2.310 2.848 -0.010
C 0.890 0.480 -1.565
H -2.429 -1.160 -0.327
H -3.176 -0.214 1.846
C 4.233 1.794 -1.612
N 1.813 0.150 0.614
H -0.067 -2.251 3.021
H 0.039 -0.914 4.171
C 3.024 1.178 -1.154
H 0.165 0.071 -3.506
C -2.409 -0.777 2.376
N -1.755 2.011 -0.073
C 0.228 -1.209 3.139
H 3.761 0.807 0.840

Rotational constants (GHz): 0.501, 0.252, 0.211